# Computed reaction thermochemistry (isolated molecules, 298.15 K, from a machine-learned potential, ±0.03 eV)

reaction,type,ΔH (eV),ΔG (eV)
COC(=O)c1ccc(N(C)C)[nH]1 + O[N+](=O)[O-] (nitric acid) → COC(=O)c1[nH]c(N(C)C)cc1[N+](=O)[O-] + O (water),nitration of the aromatic ring with nitric acid,-1.061,-1.002
COC(=O)c1ccc(N(C)C)[nH]1 + ClCl (chlorine) → CN(C)c1ccc(C(=O)OCCl)[nH]1 + Cl (hydrogen chloride),chlorination of a saturated carbon,-1.252,-1.218
COC(=O)c1ccc(N(C)C)[nH]1 + ClCl (chlorine) → COC(=O)c1[nH]c(N(C)C)cc1Cl + Cl (hydrogen chloride),chlorination of the aromatic ring,-1.138,-1.120
COC(=O)c1ccc(N(C)C)[nH]1 + O (water) → CN(C)c1ccc(C(=O)O)[nH]1 + CO (methanol),hydrolysis of the C(=O)-O bond,0.196,0.143
N#CC1CCN(Br)CC1 + ClCl (chlorine) → N#CC1CCN(Br)CC1Cl + Cl (hydrogen chloride),chlorination of a saturated carbon,-1.256,-1.245
N#CC1CCN(Br)CC1 + O (water) → NC(=O)C1CCN(Br)CC1,addition of water to the C≡N bond,-0.777,-0.325
N#CC1CCN(Br)CC1 + C (methane) → C#N (hydrogen cyanide) + CC1CCN(Br)CC1,exchange of groups with methane,0.322,0.299
N#CC1CCN(Br)CC1 + ClCl (chlorine) → N#CC1CCN(Br)C(Cl)C1 + Cl (hydrogen chloride),chlorination of a saturated carbon,-1.436,-1.417